## Computed heats of reaction (gas phase, 298.15 K, ±0.9 kcal/mol)

{"reaction": "CC(=O)OCc1cnccc1CCNc1ccn(C=O)c1 + O[N+](=O)[O-] = CC(=O)OCc1cnc([N+](=O)[O-])cc1CCNc1ccn(C=O)c1 + O", "type": "nitration of the aromatic ring with nitric acid", "heat_of_reaction_kcal_per_mol": -28.8, "delta_g_kcal_per_mol": -26.7}
{"reaction": "CC(=O)OCc1cnccc1CCNc1ccn(C=O)c1 + CO = COC(O)n1ccc(NCCc2ccncc2COC(C)=O)c1", "type": "addition of methanol to the carbonyl group", "heat_of_reaction_kcal_per_mol": 0.2, "delta_g_kcal_per_mol": 12.2}
{"reaction": "CC(=O)ON(CN)C(N)(O)Cc1nnns1 + ClCl = NCN(OC(=O)CCl)C(N)(O)Cc1nnns1 + Cl", "type": "chlorination of a saturated carbon", "heat_of_reaction_kcal_per_mol": -21.4, "delta_g_kcal_per_mol": -19.6}
{"reaction": "CC(=O)ON(CN)C(N)(O)Cc1nnns1 = CC(=O)ON(CN)C(N)=Cc1nnns1 + O", "type": "loss of water", "heat_of_reaction_kcal_per_mol": 6.6, "delta_g_kcal_per_mol": -5.3}
{"reaction": "CC(=O)ON=Cc1ncnc(C=O)n1 + ClCl = O=Cc1ncnc(C=NOC(=O)CCl)n1 + Cl", "type": "chlorination of a saturated carbon", "heat_of_reaction_kcal_per_mol": -22.3, "delta_g_kcal_per_mol": -21.4}
{"reaction": "CC(=O)ON=Cc1ncnc(C=O)n1 + C = C=O + CC(=O)ON=Cc1ncnc(C)n1", "type": "exchange of groups with methane", "heat_of_reaction_kcal_per_mol": 2.2, "delta_g_kcal_per_mol": 0.5}